## Heats of reaction (computed, isolated molecules, 298.15 K, from a machine-learned potential, ±0.7 kcal/mol)

reaction: ΔH (kcal/mol); ΔG (kcal/mol)
C=Cc1cc2cccc([N+](=O)[O-])c2[nH]1 + hydrogen chloride, Cl → CC(Cl)c1cc2cccc([N+](=O)[O-])c2[nH]1: -12.7; -1.8
CC(=O)c1cscc1Cl + chlorine, ClCl → CC(=O)c1c(Cl)csc1Cl + hydrogen chloride, Cl: -21.9; -21.8
NC=CC(C=O)c1ccccc1 + hydrogen, [H][H] → NC=CC(CO)c1ccccc1: -15.6; -7.4
COC(=O)C=CO + water, O → COC(=O)CC(O)O: -7.6; 3.3